Reaction enthalpies from bond strengths (computed, gas phase, 298.15 K, bond dissociation enthalpies in kcal/mol, machine-learned potential, ±0.5 kcal/mol):

CC(=O)OCC(C=O)C1CCC1 + hydrogen fluoride, F → O=CF + CC(=O)OCCC1CCC1: ΔH -2.2 kcal/mol
  broken: C-C in CC(=O)OCC(C=O)C1CCC1 80.8, F-H in hydrogen fluoride, F 136.3
  formed: C-F in O=CF 120.5, C-H in CC(=O)OCCC1CCC1 98.8

CC(C)(C)CC(Br)C=O + ammonia, N → NCC(Br)C=O + isobutane, CC(C)C: ΔH 8.9 kcal/mol
  broken: C-C in CC(C)(C)CC(Br)C=O 83.6, N-H in ammonia, N 107.2
  formed: C-N in NCC(Br)C=O 85.1, C-H in isobutane, CC(C)C 96.8

CC(C)C(C)C=O + hydrogen chloride, Cl → CC(C=O)C(C)(C)Cl + hydrogen, [H][H]: ΔH 12.1 kcal/mol
  broken: C-H in CC(C)C(C)C=O 96.3, Cl-H in hydrogen chloride, Cl 103.0
  formed: C-Cl in CC(C=O)C(C)(C)Cl 83.1, H-H in hydrogen, [H][H] 104.1

CC(C)C(C=O)CB(O)O + methane, C → CC(C)C(C)C=O + CB(O)O: ΔH 3.5 kcal/mol
  broken: C-C in CC(C)C(C=O)CB(O)O 76.9, C-H in methane, C 104.7
  formed: C-C in CC(C)C(C)C=O 79.3, C-H in CB(O)O 98.8